**Calculated heats of reaction (gas phase, 298.15 K, ±0.7 kcal/mol)**

| reaction | ΔH (kcal/mol) | ΔG (kcal/mol) |
| --- | --- | --- |
| CC(=O)CCOC(=O)CCCl + CO -> COC(C)(O)CCOC(=O)CCCl | -9.4 | 5.4 |
| CC(=O)CCOC(=O)CCCl + C -> CC=O + CCCOC(=O)CCCl | 9.4 | 7.6 |
| CC(=O)CCOC(=O)CCCl + ClCl -> CC(=O)CCOC(=O)C(Cl)CCl + Cl | -25.6 | -24.9 |
| CC(=O)CCOC(=O)CCCl + O -> CC(=O)CCO + O=C(O)CCCl | 2.4 | 0.5 |
| CC(=O)CCOC(=O)CCCl + O -> CC(=O)CCOC(=O)CCO + Cl | 4.0 | 5.0 |
| CC(=O)CCOC(=O)CCCl + [H][H] -> CC(O)CCOC(=O)CCCl | -16.9 | -6.3 |
| CC(=O)CCOC(=O)CCCl -> C=CC(=O)OCCC(C)=O + Cl | 14.2 | 3.4 |
| CC(=O)CCOC(=O)CCCl + NO -> CC(CCOC(=O)CCCl)=NO + O | -11.2 | -8.6 |
| CC(=O)CCOC(=O)CCF + C#N -> CC(O)(C#N)CCOC(=O)CCF | -11.2 | 1.0 |
| CC(=O)CCOC(=O)CCF + ClCl -> O=C(CCl)CCOC(=O)CCF + Cl | -25.2 | -24.3 |
| CC(=O)CCOC(=O)CCF + O -> CC(=O)CCO + O=C(O)CCF | 2.7 | 0.4 |
| CC(=O)CCOC(=O)CCF + C -> CC(=O)CCOC(C)=O + CCF | 1.8 | -1.8 |
| CC(=O)CCOC(=O)CCF + CN -> CN=C(C)CCOC(=O)CCF + O | -0.6 | 0.8 |
| CC(=O)CCOC(=O)CCF + [H][H] -> CC(O)CCOC(=O)CCF | -13.6 | -5.5 |
| CC(=O)CCOC(=O)CCF + CO -> COC(C)(O)CCOC(=O)CCF | -8.3 | 5.8 |
| CC(=O)CCOC(=O)CCF + ClCl -> CC(=O)C(Cl)COC(=O)CCF + Cl | -26.1 | -25.9 |
| CC(=O)COC(=O)CB(O)O + O -> CC(O)(O)COC(=O)CB(O)O | -4.3 | 7.7 |
| CC(=O)COC(=O)CB(O)O + C -> CC + O=CCOC(=O)CB(O)O | 13.0 | 12.1 |
| CC(=O)COC(=O)CB(O)O + [H][H] -> CC(O)COC(=O)CB(O)O | -15.5 | -5.7 |
| CC(=O)COC(=O)CB(O)O + ClCl -> CC(=O)C(Cl)OC(=O)CB(O)O + Cl | -26.1 | -25.3 |
| CC(=O)COC(=O)CB(O)O + CO -> COC(C)(O)COC(=O)CB(O)O | -6.9 | 6.4 |
| CC(=O)COC(=O)CB(O)O + ClCl -> CC(=O)COC(=O)C(Cl)B(O)O + Cl | -21.5 | -20.9 |
| CC(=O)COC(=O)CB(O)O + CN -> CN=C(C)COC(=O)CB(O)O + O | -3.5 | -2.1 |
| CC(=O)COC(=O)CB(O)O + NO -> CC(COC(=O)CB(O)O)=NO + O | -8.6 | -7.7 |
| CC(=O)COC(=O)CBr + [H][H] -> CC(O)COC(=O)CBr | -16.1 | -6.7 |
| CC(=O)COC(=O)CBr + Cl -> CC(=O)COC(=O)CCl + Br | 2.4 | 2.3 |
| CC(=O)COC(=O)CBr + C -> CC(=O)COC=O + CCBr | 4.9 | 2.8 |
| CC(=O)COC(=O)CBr + C -> CC + O=CCOC(=O)CBr | 10.9 | 10.3 |
| CC(=O)COC(=O)CBr + ClCl -> O=C(CCl)COC(=O)CBr + Cl | -24.5 | -23.6 |
| CC(=O)COC(=O)CBr + CN -> CN=C(C)COC(=O)CBr + O | -0.3 | 0.6 |
| CC(=O)COC(=O)CBr + ClCl -> CC(=O)C(Cl)OC(=O)CBr + Cl | -25.9 | -25.2 |
| CC(=O)COC(=O)CBr + O -> CC(=O)CO + O=C(O)CBr | 1.6 | -0.3 |
| CC(=O)COC(=O)CC(=O)N=[N+]=[N-] + CO -> COC(C)(O)COC(=O)CC(=O)N=[N+]=[N-] | -10.9 | 3.1 |
| CC(=O)COC(=O)CC(=O)N=[N+]=[N-] + C#C -> CC(=O)COC(=O)CC(=O)n1ccnn1 | -61.2 | -47.9 |
| CC(=O)COC(=O)CC(=O)N=[N+]=[N-] + C -> CC(=O)COC=O + CCC(=O)N=[N+]=[N-] | 6.1 | 3.4 |
| CC(=O)COC(=O)CC(=O)N=[N+]=[N-] + ClCl -> CC(=O)COC(=O)C(Cl)C(=O)N=[N+]=[N-] + Cl | -21.8 | -20.8 |
| CC(=O)COC(=O)CC(=O)N=[N+]=[N-] + NO -> CC(COC(=O)CC(=O)N=[N+]=[N-])=NO + O | -10.3 | -8.9 |
| CC(=O)COC(=O)CC(=O)N=[N+]=[N-] + O -> CC(=O)CO + [N-]=[N+]=NC(=O)CC(=O)O | 1.3 | -0.9 |
| CC(=O)COC(=O)CC(=O)N=[N+]=[N-] + [H][H] -> CC(O)COC(=O)CC(=O)N=[N+]=[N-] | -16.7 | -6.9 |
| CC(=O)COC(=O)CC(=O)N=[N+]=[N-] -> CC(=O)COC(=O)CN=C=O + N#N | -55.6 | -66.6 |
| CC(=O)COC(=O)CC(C)(C)C + C -> CC=O + CCOC(=O)CC(C)(C)C | 7.9 | 5.6 |
| CC(=O)COC(=O)CC(C)(C)C + NO -> CC(COC(=O)CC(C)(C)C)=NO + O | -10.2 | -9.1 |
| CC(=O)COC(=O)CC(C)(C)C + O -> CC(=O)CO + CC(C)(C)CC(=O)O | 1.7 | -0.5 |
| CC(=O)COC(=O)CC(C)(C)C + C#N -> CC(C)(C)CC(=O)OCC(C)(O)C#N | -11.6 | 0.5 |
| CC(=O)COC(=O)CC(C)(C)C + O -> CC(C)(C)CC(=O)OCC(C)(O)O | -6.8 | 5.9 |
| CC(=O)COC(=O)CC(C)(C)C + [H][H] -> CC(O)COC(=O)CC(C)(C)C | -16.1 | -6.5 |
| CC(=O)COC(=O)CC(C)(C)C + ClCl -> CC(=O)COC(=O)CC(C)(C)CCl + Cl | -29.0 | -28.4 |
| CC(=O)COC(=O)CC(C)(C)C + CN -> CN=C(C)COC(=O)CC(C)(C)C + O | 0.5 | 1.0 |
| CC(=O)COC(=O)CC(F)(F)F + ClCl -> CC(=O)COC(=O)C(Cl)C(F)(F)F + Cl | -20.1 | -19.4 |
| CC(=O)COC(=O)CC(F)(F)F + O -> CC(O)(O)COC(=O)CC(F)(F)F | -7.1 | 5.3 |
| CC(=O)COC(=O)CC(F)(F)F + C -> CCC(=O)OCC(C)=O + FC(F)F | 4.8 | 2.6 |
| CC(=O)COC(=O)CC(F)(F)F + C -> CC(=O)COC(C)=O + CC(F)(F)F | -3.3 | -5.8 |
| CC(=O)COC(=O)CC(F)(F)F + NO -> CC(COC(=O)CC(F)(F)F)=NO + O | -10.4 | -9.3 |
| CC(=O)COC(=O)CC(F)(F)F + ClCl -> O=C(CCl)COC(=O)CC(F)(F)F + Cl | -24.5 | -23.5 |
| CC(=O)COC(=O)CC(F)(F)F + C#N -> CC(O)(C#N)COC(=O)CC(F)(F)F | -10.8 | 1.4 |
| CC(=O)COC(=O)CC(F)(F)F + CN -> CN=C(C)COC(=O)CC(F)(F)F + O | -0.2 | 0.4 |
| CC(=O)COC(=O)CC(N)=O + C -> CC + NC(=O)CC(=O)OCC=O | 11.4 | 10.9 |
| CC(=O)COC(=O)CC(N)=O + C -> CC(=O)COC=O + CCC(N)=O | 11.4 | 7.6 |
| CC(=O)COC(=O)CC(N)=O + C#N -> CC(O)(C#N)COC(=O)CC(N)=O | -12.0 | -0.2 |
| CC(=O)COC(=O)CC(N)=O + O -> CC(=O)COC(=O)CC(=O)O + N | 4.6 | 4.6 |
| CC(=O)COC(=O)CC(N)=O + ClCl -> CC(=O)C(Cl)OC(=O)CC(N)=O + Cl | -25.7 | -25.0 |
| CC(=O)COC(=O)CC(N)=O + [H][H] -> CC(O)COC(=O)CC(N)=O | -15.4 | -6.4 |
| CC(=O)COC(=O)CC(N)=O + O -> CC(=O)CO + NC(=O)CC(=O)O | 2.3 | -0.1 |
| CC(=O)COC(=O)CC(N)=O + CN -> CN=C(C)COC(=O)CC(N)=O + O | -2.2 | -0.8 |
| CC(=O)COC(=O)CC1CC1 + ClCl -> CC(=O)COC(=O)CC1CC1Cl + Cl | -28.1 | -27.1 |
| CC(=O)COC(=O)CC1CC1 + O -> CC(=O)CO + O=C(O)CC1CC1 | 0.9 | -1.1 |
| CC(=O)COC(=O)CC1CC1 + CN -> CN=C(C)COC(=O)CC1CC1 + O | 0.1 | 0.7 |
| CC(=O)COC(=O)CC1CC1 + O -> CC(O)(O)COC(=O)CC1CC1 | -7.2 | 5.1 |
| CC(=O)COC(=O)CC1CC1 + NO -> CC(COC(=O)CC1CC1)=NO + O | -10.7 | -8.6 |
| CC(=O)COC(=O)CC1CC1 + CO -> COC(C)(O)COC(=O)CC1CC1 | -11.2 | 2.8 |
| CC(=O)COC(=O)CC1CC1 + [H][H] -> CC(O)COC(=O)CC1CC1 | -16.1 | -6.6 |
| CC(=O)COC(=O)CC1CC1 + [H][H] -> CCCCC(=O)OCC(C)=O | -36.8 | -28.8 |
| CC(=O)COC(=O)CCN + C -> CC(C)=O + COC(=O)CCN | 3.1 | 0.3 |
| CC(=O)COC(=O)CCN + [H][H] -> CC(O)COC(=O)CCN | -16.1 | -7.4 |
| CC(=O)COC(=O)CCN + O -> CC(O)(O)COC(=O)CCN | -6.3 | 5.4 |
| CC(=O)COC(=O)CCN + C#N -> CC(O)(C#N)COC(=O)CCN | -12.1 | 0.0 |
| CC(=O)COC(=O)CCN + ClCl -> CC(=O)C(Cl)OC(=O)CCN + Cl | -26.2 | -25.8 |
| CC(=O)COC(=O)CCN + O -> CC(=O)CO + NCCC(=O)O | 1.1 | -1.0 |
| CC(=O)COC(=O)CCN + CN -> CN=C(C)COC(=O)CCN + O | -1.3 | -0.1 |
| CC(=O)COC(=O)CCN + ClCl -> NCCC(=O)OCC(=O)CCl + Cl | -24.1 | -23.2 |
| CC(=O)COC(=O)CCl + ClCl -> O=C(CCl)COC(=O)CCl + Cl | -24.5 | -23.6 |
| CC(=O)COC(=O)CCl + C -> CC=O + CCOC(=O)CCl | 6.9 | 4.7 |
| CC(=O)COC(=O)CCl + O -> CC(=O)COC(=O)CO + Cl | 1.3 | 1.8 |
| CC(=O)COC(=O)CCl + [H][H] -> CC(O)COC(=O)CCl | -16.3 | -7.4 |
| CC(=O)COC(=O)CCl + C -> CC + O=CCOC(=O)CCl | 11.2 | 10.7 |
| CC(=O)COC(=O)CCl + NO -> CC(COC(=O)CCl)=NO + O | -10.4 | -8.4 |
| CC(=O)COC(=O)CCl + O -> CC(=O)CO + O=C(O)CCl | 1.2 | -0.7 |
| CC(=O)COC(=O)CCl + ClCl -> CC(=O)COC(=O)C(Cl)Cl + Cl | -22.9 | -22.0 |
| CC(=O)COC(=O)CN + O -> CC(O)(O)COC(=O)CN | -7.4 | 5.2 |
| CC(=O)COC(=O)CN + ClCl -> NCC(=O)OCC(=O)CCl + Cl | -25.4 | -24.6 |
| CC(=O)COC(=O)CN + NO -> CC(COC(=O)CN)=NO + O | -11.3 | -10.3 |
| CC(=O)COC(=O)CN + O -> CC(=O)CO + NCC(=O)O | 0.1 | -1.6 |
| CC(=O)COC(=O)CN + [H][H] -> CC(O)COC(=O)CN | -16.9 | -8.2 |
| CC(=O)COC(=O)CN + CN -> CN=C(C)COC(=O)CN + O | -0.8 | -0.2 |
| CC(=O)COC(=O)CN + C -> CC(=O)COC=O + CCN | 9.6 | 7.9 |
| CC(=O)COC(=O)CN + ClCl -> CC(=O)C(Cl)OC(=O)CN + Cl | -27.1 | -26.6 |